**Conformers, calculated (gas phase, atoms numbered as in the SMILES, hydrogens last, from a machine-learned potential, ±0.4 kJ/mol)**

C1CC([C@H]2N[C@H]2[C@H]2CO2)C1

{"conformer": "1", "shape": "C2-C3-C4-N5 92°; N5-C6-C7-C8 -53°", "delta_e_kj_per_mol": 0.00}
{"conformer": "2", "shape": "C2-C3-C4-N5 79°; N5-C6-C7-C8 -177°", "delta_e_kj_per_mol": 2.91}
{"conformer": "3", "shape": "C2-C3-C4-N5 90°; N5-C6-C7-C8 -53°", "delta_e_kj_per_mol": 4.03}
{"conformer": "4", "shape": "C2-C3-C4-N5 86°; N5-C6-C7-C8 -61°; hydrogen bond N5-H···O9 2.29 Å", "delta_e_kj_per_mol": 8.91}

C1CC([C@H]2N[C@H]2[C@@H]2CO2)C1

{"conformer": "1", "shape": "C2-C3-C4-N5 95°; N5-C6-C7-C8 -4°", "delta_e_kj_per_mol": 0.00}
{"conformer": "2", "shape": "C2-C3-C4-N5 96°; N5-C6-C7-C8 -123°", "delta_e_kj_per_mol": 0.71}
{"conformer": "3", "shape": "C2-C3-C4-N5 -25°; N5-C6-C7-C8 -129°", "delta_e_kj_per_mol": 1.64}
{"conformer": "4", "shape": "C2-C3-C4-N5 95°; N5-C6-C7-C8 -3°", "delta_e_kj_per_mol": 3.67}
{"conformer": "5", "shape": "C2-C3-C4-N5 97°; N5-C6-C7-C8 -123°", "delta_e_kj_per_mol": 4.45}

C1CC([C@H]2N[C@@H]2[C@@H]2CO2)C1

{"conformer": "1", "shape": "C2-C3-C4-N5 67°; N5-C6-C7-C8 44°", "delta_e_kj_per_mol": 0.00}
{"conformer": "2", "shape": "C2-C3-C4-N5 -143°; N5-C6-C7-C8 44°", "delta_e_kj_per_mol": 5.64}
{"conformer": "3", "shape": "C2-C3-C4-N5 88°; N5-C6-C7-C8 -76°", "delta_e_kj_per_mol": 13.71}